Bond dissociation enthalpies, computed (gas phase, 298.15 K, some bonds left out, ±2 kJ/mol)

**CC(=O)C1CCCC(Br)C1**

bond	radicals formed	bond dissociation enthalpy (kJ/mol)
C-C	methyl radical, [CH3] + O=[C]C1CCCC(Br)C1	355
C-C	acetyl radical, C[C]=O + BrC1C[CH]CCC1	344
C-Br	CC(=O)C1C[CH]CCC1 + bromine atom, [Br]	302
C-H	[CH2]C(=O)C1CCCC(Br)C1 + hydrogen atom, [H]	402
C-H	CC(=O)[C]1CCCC(Br)C1 + hydrogen atom, [H]	374
C-H	CC(=O)C1[CH]CCC(Br)C1 + hydrogen atom, [H]	417
C-H	CC(=O)C1C[CH]CC(Br)C1 + hydrogen atom, [H]	417
C-H	CC(=O)C1CCC[C](Br)C1 + hydrogen atom, [H]	410
C-H	CC(=O)C1[CH]C(Br)CCC1 + hydrogen atom, [H]	406

**CC(=O)C1CCCC(C#N)C1**

bond	radicals formed	bond dissociation enthalpy (kJ/mol)
C-C	methyl radical, [CH3] + N#CC1CCCC([C]=O)C1	355
C-C	acetyl radical, C[C]=O + N#CC1C[CH]CCC1	345
C-C	CC(=O)C1C[CH]CCC1 + [C]#N	505
C-H	[CH2]C(=O)C1CCCC(C#N)C1 + hydrogen atom, [H]	402
C-H	CC(=O)[C]1CCCC(C#N)C1 + hydrogen atom, [H]	377
C-H	CC(=O)C1[CH]CCC(C#N)C1 + hydrogen atom, [H]	415
C-H	CC(=O)C1C[CH]CC(C#N)C1 + hydrogen atom, [H]	417
C-H	CC(=O)C1CC[CH]C(C#N)C1 + hydrogen atom, [H]	421
C-H	CC(=O)C1CCC[C](C#N)C1 + hydrogen atom, [H]	380
C-H	CC(=O)C1[CH]C(C#N)CCC1 + hydrogen atom, [H]	423

**CC(=O)C1CCCC(C(=O)O)C1**

bond	radicals formed	bond dissociation enthalpy (kJ/mol)
C-C	methyl radical, [CH3] + O=[C]C1CCCC(C(=O)O)C1	352
C-C	acetyl radical, C[C]=O + O=C(O)C1C[CH]CCC1	344
C-C	CC(=O)C1C[CH]CCC1 + O=[C]O	384
C-O	CC(=O)C1CCCC([C]=O)C1 + hydroxyl radical, [OH]	456
C-H	[CH2]C(=O)C1CCCC(C(=O)O)C1 + hydrogen atom, [H]	402
C-H	CC(=O)[C]1CCCC(C(=O)O)C1 + hydrogen atom, [H]	373
C-H	CC(=O)C1[CH]CCC(C(=O)O)C1 + hydrogen atom, [H]	414
C-H	CC(=O)C1C[CH]CC(C(=O)O)C1 + hydrogen atom, [H]	415
C-H	CC(=O)C1CC[CH]C(C(=O)O)C1 + hydrogen atom, [H]	418
C-H	CC(=O)C1CCC[C](C(=O)O)C1 + hydrogen atom, [H]	379
O-H	CC(=O)C1CCCC(C([O])=O)C1 + hydrogen atom, [H]	455
C-H	CC(=O)C1[CH]C(C(=O)O)CCC1 + hydrogen atom, [H]	419

**CC(=O)C1CCCC(C(C)=O)C1**

bond	radicals formed	bond dissociation enthalpy (kJ/mol)
C-C	methyl radical, [CH3] + CC(=O)C1CCCC([C]=O)C1	352
C-C	acetyl radical, C[C]=O + CC(=O)C1C[CH]CCC1	345
C-H	[CH2]C(=O)C1CCCC(C(C)=O)C1 + hydrogen atom, [H]	403
C-H	CC(=O)[C]1CCCC(C(C)=O)C1 + hydrogen atom, [H]	371
C-H	CC(=O)C1[CH]CCC(C(C)=O)C1 + hydrogen atom, [H]	413
C-H	CC(=O)C1C[CH]CC(C(C)=O)C1 + hydrogen atom, [H]	415
C-H	CC(=O)C1[CH]C(C(C)=O)CCC1 + hydrogen atom, [H]	417

**CC(=O)C1CCCC(C(C)C)C1**

bond	radicals formed	bond dissociation enthalpy (kJ/mol)
C-C	methyl radical, [CH3] + CC(C)C1CCCC([C]=O)C1	351
C-C	acetyl radical, C[C]=O + CC(C)C1C[CH]CCC1	344
C-C	CC(=O)C1C[CH]CCC1 + isopropyl radical, C[CH]C	357
C-C	C[CH]C1CCCC(C(C)=O)C1 + methyl radical, [CH3]	364
C-H	CC(=O)[C]1CCCC(C(C)C)C1 + hydrogen atom, [H]	370
C-H	CC(=O)C1[CH]CCC(C(C)C)C1 + hydrogen atom, [H]	418
C-H	CC(=O)C1C[CH]CC(C(C)C)C1 + hydrogen atom, [H]	414
C-H	CC(=O)C1CC[CH]C(C(C)C)C1 + hydrogen atom, [H]	414
C-H	CC(=O)C1CCC[C](C(C)C)C1 + hydrogen atom, [H]	406
C-H	C[C](C)C1CCCC(C(C)=O)C1 + hydrogen atom, [H]	403
C-H	[CH2]C(C)C1CCCC(C(C)=O)C1 + hydrogen atom, [H]	424
C-H	CC(=O)C1[CH]C(C(C)C)CCC1 + hydrogen atom, [H]	413

**CC(=O)C1CCCC(C(F)(F)F)C1**

bond	radicals formed	bond dissociation enthalpy (kJ/mol)
C-C	methyl radical, [CH3] + O=[C]C1CCCC(C(F)(F)F)C1	352
C-C	acetyl radical, C[C]=O + FC(F)(F)C1C[CH]CCC1	343
C-C	CC(=O)C1C[CH]CCC1 + F[C](F)F	420
C-F	CC(=O)C1CCCC([C](F)F)C1 + fluorine atom, [F]	535
C-H	[CH2]C(=O)C1CCCC(C(F)(F)F)C1 + hydrogen atom, [H]	401
C-H	CC(=O)[C]1CCCC(C(F)(F)F)C1 + hydrogen atom, [H]	373
C-H	CC(=O)C1[CH]CCC(C(F)(F)F)C1 + hydrogen atom, [H]	413
C-H	CC(=O)C1C[CH]CC(C(F)(F)F)C1 + hydrogen atom, [H]	416
C-H	CC(=O)C1CC[CH]C(C(F)(F)F)C1 + hydrogen atom, [H]	418
C-H	CC(=O)C1CCC[C](C(F)(F)F)C1 + hydrogen atom, [H]	415
C-H	CC(=O)C1[CH]C(C(F)(F)F)CCC1 + hydrogen atom, [H]	417